Conformers, computed (gas phase, atoms numbered as in the SMILES, hydrogens last, machine-learned potential, ±0.1 kcal/mol):

**CC(=O)Oc1cscc1C=O**

conformer: shape, ΔE (kcal/mol)
1: C1-C2-O4-C5 167°; C2-O4-C5-C6 117°; C8-C9-C10-O11 177°, 0.00
2: C1-C2-O4-C5 -179°; C2-O4-C5-C6 -1°; C8-C9-C10-O11 -1°, 0.72
3: C1-C2-O4-C5 -177°; C2-O4-C5-C6 114°; C8-C9-C10-O11 -1°, 1.65
4: C1-C2-O4-C5 -179°; C2-O4-C5-C6 8°; C8-C9-C10-O11 -180°, 1.74
5: C1-C2-O4-C5 -6°; C2-O4-C5-C6 109°; C8-C9-C10-O11 -169°, 5.59

**CC(=O)Oc1cscc1CN**

1: C1-C2-O4-C5 -179°; C2-O4-C5-C6 112°; C8-C9-C10-N11 -82°; C9-C10-N11-H19 62°; hydrogen bond N11-H···O3 2.21 Å, 0.00
2: C1-C2-O4-C5 177°; C2-O4-C5-C6 2°; C8-C9-C10-N11 109°; C9-C10-N11-H19 -55°, 0.02
3: C1-C2-O4-C5 -178°; C2-O4-C5-C6 115°; C8-C9-C10-N11 -70°; C9-C10-N11-H19 -62°, 0.51
4: C1-C2-O4-C5 180°; C2-O4-C5-C6 118°; C8-C9-C10-N11 21°; C9-C10-N11-H19 -173°, 0.51
5: C1-C2-O4-C5 180°; C2-O4-C5-C6 8°; C8-C9-C10-N11 109°; C9-C10-N11-H19 64°, 1.34